# Calculated conformers (gas phase, atoms numbered as in the SMILES, hydrogens last, from a machine-learned potential, ±0.4 kJ/mol)

## CC(C)(C)COC(=O)[C@@H](O)C#N

conformer  shape                                                                                                                        ΔE (kJ/mol)
1          C1-C2-C5-O6 61°; C2-C5-O6-C7 -178°; C5-O6-C7-O8 -3°; O6-C7-C9-O10 173°; C7-C9-O10-H25 13°; hydrogen bond O10-H···O8 2.06 Å   0.0
2          C1-C2-C5-O6 -59°; C2-C5-O6-C7 -145°; C5-O6-C7-O8 -4°; O6-C7-C9-O10 175°; C7-C9-O10-H25 11°; hydrogen bond O10-H···O8 2.06 Å  0.5
3          C1-C2-C5-O6 179°; C2-C5-O6-C7 106°; C5-O6-C7-O8 -2°; O6-C7-C9-O10 171°; C7-C9-O10-H25 15°; hydrogen bond O10-H···O8 2.07 Å   2.2
4          C1-C2-C5-O6 60°; C2-C5-O6-C7 104°; C5-O6-C7-O8 3°; O6-C7-C9-O10 -39°; C7-C9-O10-H25 47°                                      9.9
5          C1-C2-C5-O6 180°; C2-C5-O6-C7 -177°; C5-O6-C7-O8 1°; O6-C7-C9-O10 -34°; C7-C9-O10-H25 47°                                    11.7

## CC(C)(C)[C@@H]1C[C@@H](/N=C/[C@@]2(Br)CCCS2)[C@@H]2CNC[C@H]21

conformer  shape                                                       ΔE (kJ/mol)
1          C1-C2-C5-C6 63°; C6-C7-N8-C9 -119°; N8-C9-C10-Br11 -116°    0.0
2          C1-C2-C5-C6 -176°; C6-C7-N8-C9 -125°; N8-C9-C10-Br11 -119°  0.1
3          C1-C2-C5-C6 63°; C6-C7-N8-C9 -120°; N8-C9-C10-Br11 -118°    1.0

## CC(C)(C)[C@@H]1C[C@@H](/N=C/[C@]2(Br)CCCS2)[C@@H]2CNC[C@@H]21

conformer  shape                                                     ΔE (kJ/mol)
1          C1-C2-C5-C6 -66°; C6-C7-N8-C9 -128°; N8-C9-C10-Br11 116°  0.0
2          C1-C2-C5-C6 -65°; C6-C7-N8-C9 -124°; N8-C9-C10-Br11 118°  1.0
3          C1-C2-C5-C6 178°; C6-C7-N8-C9 -117°; N8-C9-C10-Br11 122°  1.1
4          C1-C2-C5-C6 -80°; C6-C7-N8-C9 -124°; N8-C9-C10-Br11 118°  3.6

## CC(C)(C)[C@@H]1C[C@@H](/N=C\[C@@]2(Br)CCCS2)[C@@H]2CNC[C@@H]21

conformer  shape                                                     ΔE (kJ/mol)
1          C1-C2-C5-C6 178°; C6-C7-N8-C9 -134°; N8-C9-C10-Br11 74°   0.0
2          C1-C2-C5-C6 -65°; C6-C7-N8-C9 -134°; N8-C9-C10-Br11 74°   0.3
3          C1-C2-C5-C6 55°; C6-C7-N8-C9 -130°; N8-C9-C10-Br11 70°    7.2
4          C1-C2-C5-C6 56°; C6-C7-N8-C9 -133°; N8-C9-C10-Br11 -179°  10.3

## CC(C)(C)[C@@H]1C[C@@H](/N=C\[C@@]2(Br)CCCS2)[C@H]2CNC[C@@H]21

conformer  shape                                                      ΔE (kJ/mol)
1          C1-C2-C5-C6 63°; C6-C7-N8-C9 -127°; N8-C9-C10-Br11 72°     0.0
2          C1-C2-C5-C6 -175°; C6-C7-N8-C9 -118°; N8-C9-C10-Br11 177°  10.4

## O=C(O)c1nc(F)cs1

conformer  shape                                                                 ΔE (kJ/mol)
1          O1-C2-O3-H10 180°; O1-C2-C4-N5 -180°; hydrogen bond O3-H···N5 2.15 Å  0.0
2          O1-C2-O3-H10 0°; O1-C2-C4-N5 180°                                     5.9
3          O1-C2-O3-H10 0°; O1-C2-C4-N5 1°                                       10.6

11
O=C(O)c1nc(F)cs1 conformer 1, 0.0 kJ/mol
O 1.727 0.587 -2.248
C 0.680 0.762 -1.692
O -0.278 1.566 -2.158
C 0.333 0.096 -0.409
N -0.814 0.287 0.195
C -0.836 -0.444 1.327
F -1.913 -0.392 2.088
C 0.268 -1.195 1.609
S 1.417 -0.969 0.368
H -1.022 1.539 -1.536
H 0.436 -1.836 2.456

11
O=C(O)c1nc(F)cs1 conformer 2, 5.9 kJ/mol
O -1.413 0.536 2.240
C -1.422 0.417 1.041
O -2.501 0.574 0.271
C -0.209 0.074 0.270
N -0.144 -0.079 -1.029
C 1.121 -0.388 -1.361
F 1.405 -0.588 -2.637
C 2.042 -0.477 -0.355
S 1.262 -0.152 1.123
H -3.228 0.794 0.867
H 3.088 -0.711 -0.431

11
O=C(O)c1nc(F)cs1 conformer 3, 10.6 kJ/mol
O 1.968 -1.564 1.029
C 1.031 -1.467 0.291
O 0.562 -2.472 -0.478
C 0.224 -0.240 0.094
N 0.482 0.883 0.715
C -0.414 1.806 0.333
F -0.325 3.019 0.850
C -1.369 1.437 -0.571
S -1.122 -0.198 -0.974
H 1.124 -3.237 -0.303
H -2.161 2.034 -0.986